Computed geometry (gas phase, Å, at the energy minimum)

27
C11H14O2
H 4.16 -3.28 -0.52
O -2.14 3.83 2.26
H 3.58 -1.62 -0.64
H -0.11 2.52 2.28
O -2.94 2.56 0.59
C -1.09 0.42 -0.28
C -0.35 1.07 0.78
C -0.76 2.13 1.51
C 0.65 -1.31 -0.83
C 2.26 -3.09 -1.49
H 1.34 -0.95 -0.07
C 1.00 -2.37 -1.59
C 3.27 -2.65 -0.47
H -3.29 5.32 2.97
C 2.49 -4.13 -2.31
H -3.48 5.02 1.22
H -1.27 -1.05 -1.76
C -0.62 -0.64 -0.99
C -3.36 4.56 2.20
H 3.42 -4.69 -2.26
H -2.06 0.81 -0.52
H 2.86 -2.71 0.54
H 0.30 -2.72 -2.34
H 0.63 0.68 1.01
H -4.21 3.90 2.39
H 1.76 -4.44 -3.04
C -2.05 2.82 1.37
SMILES: C=C(C)/C=C/C=C\C=C/C(=O)OC